Calculated electron affinities of radicals (isolated molecules, 298.15 K, ±0.6 kcal/mol):

radical: anion, electron affinity (kcal/mol)
[C]#Cc1cccc2cc([N+](=O)[O-])[nH]c12: [C-]#Cc1cccc2cc([N+](=O)[O-])[nH]c12, 84.4
C#Cc1cccc2c1[N]C([N+](=O)[O-])=C2: C#Cc1cccc2cc([N+](=O)[O-])[n-]c12, 80.0